**Conformers of N#Cc1ccc([P@H]Cc2ccc(Cl)cc2)cc1 (computed, gas phase, atoms numbered as in the SMILES, hydrogens last, machine-learned potential, ±0.4 kJ/mol)**

| conformer | shape | energy above the lowest (kJ/mol) |
| --- | --- | --- |
| 1 | C5-C6-P7-C8 -91°; C6-P7-C8-C9 -47°; P7-C8-C9-C10 -80° | 0.00 |
| 2 | C5-C6-P7-C8 -96°; C6-P7-C8-C9 67°; P7-C8-C9-C10 76° | 3.07 |
| 3 | C5-C6-P7-C8 93°; C6-P7-C8-C9 -168°; P7-C8-C9-C10 -78° | 8.78 |